Reaction enthalpies from bond strengths (computed, isolated molecules, 298.15 K, bond dissociation enthalpies in kJ/mol, machine-learned potential, ±2 kJ/mol):

CC(C)c1ccc(C=O)o1 + hydrogen chloride, Cl -> CC(C)c1ccc(Cl)o1 + formaldehyde, C=O: ΔH 86.4 kJ/mol
  broken: C-C in CC(C)c1ccc(C=O)o1 446.1, Cl-H in hydrogen chloride, Cl 431.1
  formed: C-Cl in CC(C)c1ccc(Cl)o1 422.3, C-H in formaldehyde, C=O 368.5

CCc1ccc(C#N)o1 + ammonia, N -> N#Cc1ccc(N)o1 + ethane, CC: ΔH 24.5 kJ/mol
  broken: C-C in CCc1ccc(C#N)o1 473.8, N-H in ammonia, N 448.6
  formed: C-N in N#Cc1ccc(N)o1 475.1, C-H in ethane, CC 422.8